Reaction enthalpies from bond strengths (computed, gas phase, 298.15 K, bond dissociation enthalpies in kJ/mol, ±2 kJ/mol)

CC(C)PCC(C)(C)C + [H][H] (hydrogen) → CCPCC(C)(C)C + C (methane): ΔH -48.9 kJ/mol
  broken: C-C in CC(C)PCC(C)(C)C 351.2, H-H in [H][H] (hydrogen) 435.4
  formed: C-H in CCPCC(C)(C)C 397.5, C-H in C (methane) 438.0